Enthalpies of homolysis, calculated (gas phase, 298.15 K, machine-learned potential, ±2 kJ/mol)

O=C(Cc1cccs1)SCB(O)O

bond: radicals formed, enthalpy of homolysis (kJ/mol)
- C-C: O=[C]SCB(O)O + [CH2]c1cccs1, 290
- C-S: O=C([S])Cc1cccs1 + [CH2]B(O)O, 313
- C-S: O=[C]Cc1cccs1 + OB(O)C[S], 323
- C-H: O=C([CH]c1cccs1)SCB(O)O + [H], 329
- C-H: O=C(Cc1cccs1)S[CH]B(O)O + [H], 383
- C-C: [CH2]C(=O)SCB(O)O + [c]1cccs1, 424
- C-B: [CH2]SC(=O)Cc1cccs1 + O[B]O, 425
- C-H: O=C(Cc1c[c]cs1)SCB(O)O + [H], 483
- C-H: O=C(Cc1[c]ccs1)SCB(O)O + [H], 485
- O-H: [O]B(O)CSC(=O)Cc1cccs1 + [H], 489
- C-H: O=C(Cc1cc[c]s1)SCB(O)O + [H], 493
- B-O: O=C(Cc1cccs1)SC[B]O + [OH], 633

O=C(O)CC(=O)SCCl

- C-S: O=C(O)CC(=O)[S] + [CH2]Cl, 308
- C-S: O=[C]CC(=O)O + [S]CCl, 312
- C-Cl: [CH2]SC(=O)CC(=O)O + [Cl], 315
- C-C: [CH2]C(=O)O + O=[C]SCCl, 316
- C-C: O=[C]O + [CH2]C(=O)SCCl, 352
- C-H: O=C(O)[CH]C(=O)SCCl + [H], 385
- C-H: O=C(O)CC(=O)S[CH]Cl + [H], 396
- C-O: O=[C]CC(=O)SCCl + [OH], 455
- O-H: [O]C(=O)CC(=O)SCCl + [H], 464

O=C(O)CCSC(=O)CC(=O)O

- C-S: O=C(O)CC[S] + O=[C]CC(=O)O, 322
- C-C: O=[C]SCCC(=O)O + [CH2]C(=O)O, 324
- C-S: [CH2]CC(=O)O + O=C(O)CC(=O)[S], 333
- C-C: [CH2]C(=O)O + [CH2]SC(=O)CC(=O)O, 341
- C-C: [CH2]C(=O)SCCC(=O)O + O=[C]O, 355
- C-C: O=[C]O + [CH2]CSC(=O)CC(=O)O, 386
- C-H: O=C(O)[CH]CSC(=O)CC(=O)O + [H], 396
- C-H: O=C(O)[CH]C(=O)SCCC(=O)O + [H], 401
- C-H: O=C(O)C[CH]SC(=O)CC(=O)O + [H], 409
- C-O: O=[C]CC(=O)SCCC(=O)O + [OH], 455
- C-O: O=[C]CCSC(=O)CC(=O)O + [OH], 460
- O-H: [O]C(=O)CCSC(=O)CC(=O)O + [H], 462
- O-H: [O]C(=O)CC(=O)SCCC(=O)O + [H], 463

O=C(O)CCSC(=O)CS

- C-S: [CH2]C(=O)SCCC(=O)O + [SH], 286
- C-S: [CH2]CC(=O)O + O=C([S])CS, 314
- C-S: O=C(O)CC[S] + O=[C]CS, 319
- C-C: O=[C]SCCC(=O)O + [CH2]S, 320
- C-C: [CH2]C(=O)O + [CH2]SC(=O)CS, 339
- C-H: O=C(O)CCSC(=O)[CH]S + [H], 346
- S-H: O=C(O)CCSC(=O)C[S] + [H], 367
- C-C: O=[C]O + [CH2]CSC(=O)CS, 387
- C-H: O=C(O)[CH]CSC(=O)CS + [H], 394
- C-H: O=C(O)C[CH]SC(=O)CS + [H], 405
- C-O: O=[C]CCSC(=O)CS + [OH], 459
- O-H: [O]C(=O)CCSC(=O)CS + [H], 462

O=C(O)CSC(=O)CC(F)(F)F

- C-S: [CH2]C(=O)O + O=C([S])CC(F)(F)F, 302
- C-S: O=C(O)C[S] + O=[C]CC(F)(F)F, 317
- C-C: O=[C]SCC(=O)O + [CH2]C(F)(F)F, 344
- C-C: O=[C]O + [CH2]SC(=O)CC(F)(F)F, 354
- C-H: O=C(O)[CH]SC(=O)CC(F)(F)F + [H], 374
- C-C: [CH2]C(=O)SCC(=O)O + F[C](F)F, 382
- C-H: O=C(O)CSC(=O)[CH]C(F)(F)F + [H], 414
- C-O: O=[C]CSC(=O)CC(F)(F)F + [OH], 453
- O-H: [O]C(=O)CSC(=O)CC(F)(F)F + [H], 460
- C-F: O=C(O)CSC(=O)C[C](F)F + [F], 529

O=C(O)CSC(=O)Cc1ccncc1

- C-C: O=[C]SCC(=O)O + [CH2]c1ccncc1, 300
- C-S: [CH2]C(=O)O + O=C([S])Cc1ccncc1, 301
- C-S: O=C(O)C[S] + O=[C]Cc1ccncc1, 321
- C-C: O=[C]O + [CH2]SC(=O)Cc1ccncc1, 354
- C-H: O=C(O)CSC(=O)[CH]c1ccncc1 + [H], 356
- C-H: O=C(O)[CH]SC(=O)Cc1ccncc1 + [H], 388
- C-C: [CH2]C(=O)SCC(=O)O + [c]1ccncc1, 405
- C-H: O=C(O)CSC(=O)Cc1c[c]ncc1 + [H], 451
- C-O: O=[C]CSC(=O)Cc1ccncc1 + [OH], 453
- O-H: [O]C(=O)CSC(=O)Cc1ccncc1 + [H], 458
- C-H: O=C(O)CSC(=O)Cc1[c]cncc1 + [H], 477